## Calculated reaction enthalpies from bond strengths (isolated molecules, 298.15 K, bond dissociation enthalpies in kcal/mol, ±0.6 kcal/mol)

C=CC(SC=CCO)C(N)=O + water, O → hydroxylamine, NO + C=CC(C=O)SC=CCO: ΔH 64.8 kcal/mol
  broken: N-C in C=CC(SC=CCO)C(N)=O 100.8, O-H in water, O 118.6
  formed: N-O in hydroxylamine, NO 63.6, C-H in C=CC(C=O)SC=CCO 91.0

CS(=O)(=O)c1ncc(N)cn1 + chloromethane, CCl → dimethyl sulfone, CS(C)(=O)=O + Nc1cnc(Cl)nc1: ΔH -7.2 kcal/mol
  broken: S-C in CS(=O)(=O)c1ncc(N)cn1 75.6, C-Cl in chloromethane, CCl 83.6
  formed: S-C in dimethyl sulfone, CS(C)(=O)=O 72.3, C-Cl in Nc1cnc(Cl)nc1 94.1

O=[N+]([O-])c1ccc(CSSCF)cc1 + water, O → O=[N+]([O-])c1ccc(O)cc1 + CSSCF: ΔH 9.1 kcal/mol
  broken: C-C in O=[N+]([O-])c1ccc(CSSCF)cc1 99.6, O-H in water, O 118.6
  formed: C-O in O=[N+]([O-])c1ccc(O)cc1 112.9, C-H in CSSCF 96.2